# Computed electron affinities of radicals (isolated molecules, 298.15 K, ±0.5 kcal/mol)

radical	anion	electron affinity (kcal/mol)
[CH2]C(=O)c1ncco1	[CH2-]C(=O)c1ncco1	50.4
[CH2]C(=O)c1nc([N+](=O)[O-])co1	[CH2-]C(=O)c1nc([N+](=O)[O-])co1	62.9
CC(C)(C)c1coc(C([NH])=O)n1	CC(C)(C)c1coc(C([NH-])=O)n1	73.7
CC(C)(C)c1coc(C([O])=O)n1	CC(C)(C)c1coc(C(=O)[O-])n1	89.3